**Bonds broken and formed, calculated (isolated molecules, 298.15 K, bond dissociation enthalpies in kJ/mol, from a machine-learned potential, ±2 kJ/mol)**

CC(=S)OCc1ccc(Cl)cc1 + hydrogen, [H][H] -> OCc1ccc(Cl)cc1 + CC=S
Broken: O-C in CC(=S)OCc1ccc(Cl)cc1 397.3, H-H in hydrogen, [H][H] 435.4
Formed: O-H in OCc1ccc(Cl)cc1 437.3, C-H in CC=S 383.1
ΔH = 832.7 - 820.4 = 12.3 kJ/mol

CC(=S)OCc1ccc(F)cc1 + hydrogen chloride, Cl -> Fc1ccc(CCl)cc1 + CC(O)=S
Broken: C-O in CC(=S)OCc1ccc(F)cc1 215.3, Cl-H in hydrogen chloride, Cl 431.1
Formed: C-Cl in Fc1ccc(CCl)cc1 299.7, O-H in CC(O)=S 353.8
ΔH = 646.4 - 653.5 = -7.1 kJ/mol

CC(C)(C)COC(=S)CCO + hydrogen, [H][H] -> CC(C)(C)COC=S + ethanol, CCO
Broken: C-C in CC(C)(C)COC(=S)CCO 378.9, H-H in hydrogen, [H][H] 435.4
Formed: C-H in CC(C)(C)COC=S 400.5, C-H in ethanol, CCO 426.3
ΔH = 814.3 - 826.8 = -12.5 kJ/mol

CC(C)CC(=S)OCc1ccc(C#N)cc1 + chlorine, ClCl -> CC(C)CC(=S)OCc1ccc(C#N)c(Cl)c1 + hydrogen chloride, Cl
Broken: C-H in CC(C)CC(=S)OCc1ccc(C#N)cc1 479.0, Cl-Cl in chlorine, ClCl 242.0
Formed: C-Cl in CC(C)CC(=S)OCc1ccc(C#N)c(Cl)c1 400.7, H-Cl in hydrogen chloride, Cl 431.1
ΔH = 721.0 - 831.8 = -110.8 kJ/mol

CCC(=S)OCCC(=O)O + hydrogen, [H][H] -> O=C(O)CCO + CCC=S
Broken: O-C in CCC(=S)OCCC(=O)O 398.1, H-H in hydrogen, [H][H] 435.4
Formed: O-H in O=C(O)CCO 450.6, C-H in CCC=S 379.7
ΔH = 833.5 - 830.3 = 3.2 kJ/mol